# Bond dissociation enthalpies of Cc1c[nH]c2cc(N)ccc12 (calculated, gas phase, 298.15 K, from a machine-learned potential, ±2 kJ/mol)

bond: radicals formed | bond dissociation enthalpy (kJ/mol)
C-H: Cc1[c][nH]c2cc(N)ccc12 + hydrogen atom, [H] | 499
C-H: Cc1c[nH]c2[c]c(N)ccc12 + hydrogen atom, [H] | 478
C-H: Cc1c[nH]c2cc(N)[c]cc12 + hydrogen atom, [H] | 475
C-H: Cc1c[nH]c2cc(N)c[c]c12 + hydrogen atom, [H] | 472
C-C: methyl radical, [CH3] + Nc1ccc2[c]c[nH]c2c1 | 462
C-N: Cc1c[nH]c2c[c]ccc12 + amino radical, [NH2] | 431
C-H: [CH2]c1c[nH]c2cc(N)ccc12 + hydrogen atom, [H] | 371
N-H: Cc1c[nH]c2cc([NH])ccc12 + hydrogen atom, [H] | 365
N-H: CC1=C[N]c2cc(N)ccc21 + hydrogen atom, [H] | 361